Acidities of COc1cc(N)cc(SC)c1 (calculated, gas phase, 298.15 K, machine-learned potential, ±0.5 kcal/mol)

ion formed: atom; deprotonation enthalpy (kcal/mol)
COc1cc([NH-])cc(SC)c1: N; 362.2